Tautomeric equilibria (computed, gas phase, 298.15 K, from a machine-learned potential, ±2 kJ/mol)

tautomer A: tautomer B; ΔH (A to B) (kJ/mol); ΔG (A to B) (kJ/mol); B at equilibrium (%)
C=C(O)Oc1ccnc(C(C)C)c1: CC(=O)Oc1ccnc(C(C)C)c1; -103.4; -105.5; >99
C=C(O)OC1=CC(=C(C)C)NC=C1: CC(=O)Oc1ccnc(C(C)C)c1; -194.8; -192.2; >99
CC(=O)OC1=CC(=C(C)C)NC=C1: CC(=O)Oc1ccnc(C(C)C)c1; -94.3; -89.4; >99
C=C(O)Oc1ccnc(Cc2ccccc2)c1: CC(=O)Oc1ccnc(Cc2ccccc2)c1; -102.0; -104.4; >99
C=C(O)OC1=CC(=Cc2ccccc2)NC=C1: CC(=O)Oc1ccnc(Cc2ccccc2)c1; -174.0; -175.9; >99
CC(=O)OC1=CC(=Cc2ccccc2)NC=C1: CC(=O)Oc1ccnc(Cc2ccccc2)c1; -72.9; -72.5; >99
C=C(O)Oc1ccnc(Cl)c1: CC(=O)Oc1ccnc(Cl)c1; -104.2; -106.1; >99
CC(=O)Oc1cc[nH]c(=N)c1: CC(=O)Oc1ccnc(N)c1; -59.4; -59.7; >99
C=C(O)Oc1cc[nH]c(=N)c1: CC(=O)Oc1ccnc(N)c1; -158.2; -160.0; >99
C=C(O)Oc1ccnc(N)c1: CC(=O)Oc1ccnc(N)c1; -102.1; -104.3; >99
C=C(O)Oc1cc[nH]c(=S)c1: CC(=O)Oc1ccnc(S)c1; -106.5; -110.6; >99
C=C(O)Oc1ccnc(S)c1: CC(=O)Oc1ccnc(S)c1; -102.7; -105.1; >99
CC(=O)Oc1cc[nH]c(=S)c1: CC(=O)Oc1ccnc(S)c1; -5.3; -7.1; 95
C=C(O)Oc1ccnc([N+](=O)[O-])c1: CC(=O)Oc1ccnc([N+](=O)[O-])c1; -101.8; -103.9; >99